**Conformers of NNc1cccc(OC(=O)c2cc(N)c(Cl)c(SCCO)n2)c1, computed (gas phase, atoms numbered as in the SMILES, hydrogens last, from a machine-learned potential, ±0.4 kJ/mol)**

| conformer | shape | energy above the lowest (kJ/mol) |
| --- | --- | --- |
| 1 | H24-N1-N2-C3 -33°; N1-N2-C3-C4 159°; C6-C7-O8-C9 29°; C7-O8-C9-O10 -1°; O8-C9-C11-C12 169°; hydrogen bond O21-H···N22 2.19 Å | 0.0 |
| 2 | H24-N1-N2-C3 34°; N1-N2-C3-C4 -158°; C6-C7-O8-C9 82°; C7-O8-C9-O10 -1°; O8-C9-C11-C12 -179° | 15.6 |
| 3 | H24-N1-N2-C3 -85°; N1-N2-C3-C4 -157°; C6-C7-O8-C9 128°; C7-O8-C9-O10 0°; O8-C9-C11-C12 -177° | 16.2 |
| 4 | H24-N1-N2-C3 -33°; N1-N2-C3-C4 157°; C6-C7-O8-C9 -127°; C7-O8-C9-O10 0°; O8-C9-C11-C12 -177° | 20.6 |
| 5 | H24-N1-N2-C3 34°; N1-N2-C3-C4 25°; C6-C7-O8-C9 125°; C7-O8-C9-O10 -1°; O8-C9-C11-C12 -179° | 22.3 |